Electron affinities of radicals, computed (isolated molecules, 298.15 K, ±0.02 eV)

radical: anion | electron affinity (eV)
[NH]C(=O)C1CCCC1Cc1ccccc1: [NH-]C(=O)C1CCCC1Cc1ccccc1 | 3.031
NC(=O)[C]1CCCC1Cc1ccccc1: NC(=O)[C-]1CCCC1Cc1ccccc1 | 1.472
O=C(Br)[CH]S: O=C(Br)[CH-]S | 2.652
O=C(Br)C[S]: O=C(Br)C[S-] | 2.850
COC(=O)[CH]CC(=O)c1ccc(OC)cc1: COC(=O)[CH-]CC(=O)c1ccc(OC)cc1 | 2.118
COC(=O)C[CH]C(=O)c1ccc(OC)cc1: COC(=O)C[CH-]C(=O)c1ccc(OC)cc1 | 2.100
C[N+](C)([O-])CC[O]: C[N+](C)([O-])CC[O-] | 2.472
C=CC1CCCC[N]1: C=CC1CCCC[N-]1 | 0.982
[O]C(=O)COC(=O)C(O)Cl: O=C([O-])COC(=O)C(O)Cl | 4.226
O=C(O)[CH]OC(=O)C(O)Cl: O=C(O)[CH-]OC(=O)C(O)Cl | 2.374
O=C(O)COC(=O)[C](O)Cl: O=C(O)COC(=O)[C-](O)Cl | 2.574